Calculated reaction energies (isolated molecules, 298.15 K, from a machine-learned potential, ±0.03 eV)

reaction	ΔH (eV)
COC(=O)C(N)C(=O)OCNC(C)=O + water (O) ⇌ CC(=O)NCO + COC(=O)C(N)C(=O)O	0.098
COC(=O)C(N)C(=O)OCNC(C)=O + chlorine (ClCl) ⇌ COC(=O)C(N)C(=O)OC(Cl)NC(C)=O + hydrogen chloride (Cl)	-1.108
COC(=O)C(N)C(=O)OCNC(C)=O + water (O) ⇌ acetic acid (CC(=O)O) + COC(=O)C(N)C(=O)OCN	0.157
COC(=O)C(N)C(=O)OCNC(C)=O + water (O) ⇌ CC(=O)NCOC(=O)C(N)C(=O)O + methanol (CO)	0.216